Proton affinities, calculated (isolated molecules, 298.15 K, ±1.9 kJ/mol)

CC(=O)NC1C2C(C)C12:

ion formed: atom | proton affinity (kJ/mol)
- CC(=[OH+])NC1C2C(C)C12: O | 907.0

CC1C2C(C=O)C12:

- CC1C2C(C=[OH+])C12: O | 813.6